# Enthalpies of isomers (calculated, isolated molecules, 298.15 K)

## C9H18OSSi (±0.5 kcal/mol)

| isomer | enthalpy above the lowest of these (kcal/mol) |
| --- | --- |
| C=C(CO/C=C\SC)[Si](C)(C)C | 1.6 |
| C=CO[C@H](/C=C/[Si](C)(C)C)SC | 0.0 |

## C11H14O2 (±0.2 kcal/mol)

| isomer | enthalpy above the lowest of these (kcal/mol) |
| --- | --- |
| CO[C@H]1CC[C@@H]1Oc1ccccc1 | 0.0 |
| CO[C@H]1CC[C@H]1Oc1ccccc1 | 3.2 |

## C11H16O2S (±0.2 kcal/mol)

| isomer | enthalpy above the lowest of these (kcal/mol) |
| --- | --- |
| O[C@H](Cc1cccs1)[C@H](O)C1CCC1 | 0.3 |
| O[C@@H](C1CCC1)[C@H](O)Cc1cccs1 | 0.0 |

## C12H13NO3 (±0.3 kcal/mol)

| isomer | enthalpy above the lowest of these (kcal/mol) |
| --- | --- |
| C=C[C@H](N/C=C/C(=O)O)Oc1ccccc1 | 3.9 |
| C=C[C@H](N/C=C\C(=O)O)Oc1ccccc1 | 0.0 |

## C12H16O (±0.2 kcal/mol)

| isomer | enthalpy above the lowest of these (kcal/mol) |
| --- | --- |
| CC/C=C\OCc1ccc(C)cc1 | 0.5 |
| CC/C=C/OCc1ccc(C)cc1 | 0.0 |

## C6H10N2O2 (±0.2 kcal/mol)

| isomer | enthalpy above the lowest of these (kcal/mol) |
| --- | --- |
| CC(=O)NC/N=C/[C@H]1CO1 | 0.0 |
| CC(=O)NC/N=C\[C@H]1CO1 | 3.4 |